# Conformers, calculated (gas phase, atoms numbered as in the SMILES, hydrogens last, from a machine-learned potential, ±0.4 kJ/mol)

## CCc1cc(Oc2cncn2C#CC=O)c(N)cc1NN

{"conformer": "1", "shape": "C1-C2-C3-C4 107°; C4-C5-O6-C7 108°; C5-O6-C7-C8 165°; C5-C16-N17-H31 -34°; C18-C19-N20-N21 25°", "relative_energy_kj_per_mol": 0.0}
{"conformer": "2", "shape": "C1-C2-C3-C4 97°; C4-C5-O6-C7 78°; C5-O6-C7-C8 4°; C5-C16-N17-H31 150°; C18-C19-N20-N21 -22°", "relative_energy_kj_per_mol": 5.8}
{"conformer": "3", "shape": "C1-C2-C3-C4 4°; C4-C5-O6-C7 -39°; C5-O6-C7-C8 125°; C5-C16-N17-H31 -22°; C18-C19-N20-N21 16°", "relative_energy_kj_per_mol": 5.9}
{"conformer": "4", "shape": "C1-C2-C3-C4 103°; C4-C5-O6-C7 82°; C5-O6-C7-C8 6°; C5-C16-N17-H31 18°; C18-C19-N20-N21 23°", "relative_energy_kj_per_mol": 7.4}
{"conformer": "5", "shape": "C1-C2-C3-C4 1°; C4-C5-O6-C7 76°; C5-O6-C7-C8 0°; C5-C16-N17-H31 -155°; C18-C19-N20-N21 18°", "relative_energy_kj_per_mol": 8.7}

## CCc1cc(P(C)C)c(OCc2nncnc2Br)cc1N

{"conformer": "1", "shape": "C1-C2-C3-C4 102°; C4-C5-P6-C7 126°; C5-C9-O10-C11 -172°; C9-O10-C11-C12 -82°; O10-C11-C12-N13 114°", "relative_energy_kj_per_mol": 0.0}
{"conformer": "2", "shape": "C1-C2-C3-C4 2°; C4-C5-P6-C7 128°; C5-C9-O10-C11 178°; C9-O10-C11-C12 177°; O10-C11-C12-N13 105°", "relative_energy_kj_per_mol": 2.9}
{"conformer": "3", "shape": "C1-C2-C3-C4 99°; C4-C5-P6-C7 56°; C5-C9-O10-C11 167°; C9-O10-C11-C12 -62°; O10-C11-C12-N13 126°", "relative_energy_kj_per_mol": 5.9}
{"conformer": "4", "shape": "C1-C2-C3-C4 1°; C4-C5-P6-C7 52°; C5-C9-O10-C11 161°; C9-O10-C11-C12 -162°; O10-C11-C12-N13 -113°", "relative_energy_kj_per_mol": 9.1}
{"conformer": "5", "shape": "C1-C2-C3-C4 97°; C4-C5-P6-C7 131°; C5-C9-O10-C11 -176°; C9-O10-C11-C12 72°; O10-C11-C12-N13 22°", "relative_energy_kj_per_mol": 9.8}

## CCc1cc(S(=O)(=O)NCNC(C)C)nc(S(C)(=O)=O)n1

{"conformer": "1", "shape": "C1-C2-C3-C4 99°; C4-C5-S6-O7 18°; C5-S6-N9-C10 -73°; S6-N9-C10-N11 74°; N9-C10-N11-C12 99°", "relative_energy_kj_per_mol": 0.0}
{"conformer": "2", "shape": "C1-C2-C3-C4 0°; C4-C5-S6-O7 36°; C5-S6-N9-C10 -68°; S6-N9-C10-N11 -83°; N9-C10-N11-C12 -57°", "relative_energy_kj_per_mol": 4.3}
{"conformer": "3", "shape": "C1-C2-C3-C4 108°; C4-C5-S6-O7 23°; C5-S6-N9-C10 -71°; S6-N9-C10-N11 71°; N9-C10-N11-C12 96°", "relative_energy_kj_per_mol": 5.5}
{"conformer": "4", "shape": "C1-C2-C3-C4 -107°; C4-C5-S6-O7 47°; C5-S6-N9-C10 -65°; S6-N9-C10-N11 -143°; N9-C10-N11-C12 74°", "relative_energy_kj_per_mol": 9.8}
{"conformer": "5", "shape": "C1-C2-C3-C4 167°; C4-C5-S6-O7 18°; C5-S6-N9-C10 94°; S6-N9-C10-N11 87°; N9-C10-N11-C12 167°", "relative_energy_kj_per_mol": 13.4}